# Enthalpies of isomers (calculated, gas phase, 298.15 K, ±0.9 kJ/mol)

## C9H14N2O

| isomer | relative enthalpy (kJ/mol) |
| --- | --- |
| C=C(C)C/C(=N/CCC#N)OC | 16 |
| C=C(C)C/C(=N\CCC#N)OC | 0 |

## C8H13N

| isomer | relative enthalpy (kJ/mol) |
| --- | --- |
| CC/C=C/C=C\C=C/N | 5 |
| CC/C=C/C=C\C=C\N | 4 |
| CC/C=C/C=C/C=C\N | 0 |
| CC/C=C/C=C/C=C/N | 0 |

## C6H8N4O2

| isomer | relative enthalpy (kJ/mol) |
| --- | --- |
| C[C@H](C=O)O/C=C\c1nn[nH]n1 | 12 |
| C[C@H](C=O)O/C=C/c1nn[nH]n1 | 0 |

## C7H10O4S

| isomer | relative enthalpy (kJ/mol) |
| --- | --- |
| C=C[C@H](O/C=C\C(=O)O)[S@](C)=O | 4 |
| C=C[C@H](O/C=C\C(=O)O)[S@@](C)=O | 2 |
| C=C[C@H](O/C=C/C(=O)O)[S@@](C)=O | 2 |
| C=C[C@H](O/C=C/C(=O)O)[S@](C)=O | 0 |